## Bond dissociation enthalpy by substituent (calculated, isolated molecules, 298.15 K, ±0.4 kcal/mol)

substituent	molecule	product	bond dissociation enthalpy (kcal/mol)
4-cyanophenyl	CC#CCCc1ccc(C#N)cc1	[CH2]C#CC + [CH2]c1ccc(C#N)cc1	65.8
cyano	CC#CCCC#N	[CH2]C#CC + [CH2]C#N	71.4
amino	CC#CCCN	[CH2]C#CC + [CH2]N	71.7
chloro	CC#CCCCl	[CH2]C#CC + [CH2]Cl	77.1
methyl	CC#CCCC	[CH2]C#CC + [CH2]C	77.6
acetoxy	CC#CCCOC(C)=O	[CH2]C#CC + [CH2]OC(C)=O	78.0
methylsulfinyl	CC#CCCS(C)=O	[CH2]C#CC + [CH2]S(C)=O	78.0
H	CC#CCC	[CH2]C#CC + [CH3]	78.3
aminomethyl	CC#CCCCN	[CH2]C#CC + [CH2]CN	78.4